## Geometry, calculated (isolated molecules, Å, at the energy minimum)

28
C11H16O
H 0.53 -2.87 -2.45
H 0.39 1.05 -1.19
H -1.70 3.31 -1.16
H 0.15 1.33 1.55
C -0.73 2.85 -1.00
H 2.37 -2.24 -0.02
O 0.01 -1.44 1.85
H 0.75 -0.37 0.26
C 1.59 -2.82 -0.48
H -0.60 -3.08 -0.23
H 0.24 -0.85 3.74
H 1.16 -1.23 -1.97
C 0.25 0.87 2.52
C 0.27 3.56 -0.49
H -2.23 -0.98 0.62
C 0.86 -2.21 -1.65
H -2.67 0.86 -0.79
H 0.14 4.60 -0.23
C -0.06 -1.08 0.47
H 1.76 -3.89 -0.49
C 0.17 -0.44 2.74
C -1.40 -0.48 0.15
C -1.64 0.56 -0.65
C 0.18 -2.33 -0.32
H -0.80 1.29 -2.46
H 0.40 1.52 3.37
H 1.24 3.12 -0.32
C -0.62 1.40 -1.38
SMILES: C=CC/C=C\[C@@H](OC=C)C1CC1